Bonds broken and formed (computed, isolated molecules, 298.15 K, bond dissociation enthalpies in kJ/mol, ±2 kJ/mol)

COC1CCC=CC1S + OO (hydrogen peroxide) -> COO (methyl hydroperoxide) + OC1CCC=CC1S
Broken: O-C in COC1CCC=CC1S 355.6, O-O in OO (hydrogen peroxide) 209.5
Formed: O-O in COO (methyl hydroperoxide) 184.3, C-O in OC1CCC=CC1S 402.1
ΔH = 565.1 - 586.4 = -21.3 kJ/mol

COCC1C=CCCC1N + Br (hydrogen bromide) -> COCC1C=CCCC1Br + N (ammonia)
Broken: C-N in COCC1C=CCCC1N 364.3, Br-H in Br (hydrogen bromide) 364.7
Formed: C-Br in COCC1C=CCCC1Br 301.9, N-H in N (ammonia) 448.6
ΔH = 729.0 - 750.5 = -21.5 kJ/mol

COCC1CC=CCC1 + Cl (hydrogen chloride) -> COCC1CCC=CC1Cl + [H][H] (hydrogen)
Broken: C-H in COCC1CC=CCC1 352.7, Cl-H in Cl (hydrogen chloride) 431.1
Formed: C-Cl in COCC1CCC=CC1Cl 295.1, H-H in [H][H] (hydrogen) 435.4
ΔH = 783.8 - 730.5 = 53.3 kJ/mol